Calculated electron affinities of radicals (isolated molecules, 298.15 K, machine-learned potential, ±0.4 kcal/mol):

| radical | anion | electron affinity (kcal/mol) |
| --- | --- | --- |
| [CH2]C(=O)CC=N | [CH2-]C(=O)CC=N | 50.6 |
| CC(=O)[CH]C=N | CC(=O)[CH-]C=N | 54.5 |
| [CH2]C(=O)OC=N | [CH2-]C(=O)OC=N | 56.1 |